**Conformers (calculated, gas phase, atoms numbered as in the SMILES, hydrogens last, from a machine-learned potential, ±0.1 kcal/mol)**

NC(=O)c1onnc1OCC(=O)c1nnn[nH]1

conformer: shape, ΔE (kcal/mol)
1: H18-N1-C2-O3 -179°; N1-C2-C4-O5 -5°; N7-C8-O9-C10 -24°; C8-O9-C10-C11 -164°; O9-C10-C11-O12 -160°; hydrogen bond N17-H···O3 1.91 Å, 0.00
2: H18-N1-C2-O3 176°; N1-C2-C4-O5 180°; N7-C8-O9-C10 -6°; C8-O9-C10-C11 -70°; O9-C10-C11-O12 -2°, 0.45
3: H18-N1-C2-O3 1°; N1-C2-C4-O5 1°; N7-C8-O9-C10 -4°; C8-O9-C10-C11 -71°; O9-C10-C11-O12 0°, 0.46
4: H18-N1-C2-O3 165°; N1-C2-C4-O5 162°; N7-C8-O9-C10 -49°; C8-O9-C10-C11 -84°; O9-C10-C11-O12 -3°; hydrogen bond N1-H···O12 2.16 Å, 0.80

NC(=O)c1onnc1S[C@H](C(=O)O)c1nnsn1

1: H19-N1-C2-O3 -4°; N1-C2-C4-O5 -1°; N7-C8-S9-C10 -127°; C8-S9-C10-C11 179°; S9-C10-C11-O12 1°, 0.00
2: H19-N1-C2-O3 178°; N1-C2-C4-O5 9°; N7-C8-S9-C10 81°; C8-S9-C10-C11 83°; S9-C10-C11-O12 177°; hydrogen bond O13-H···O3 1.89 Å, 1.02
3: H19-N1-C2-O3 172°; N1-C2-C4-O5 146°; N7-C8-S9-C10 -64°; C8-S9-C10-C11 -71°; S9-C10-C11-O12 -1°; hydrogen bond N1-H···O12 2.01 Å, 1.05
4: H19-N1-C2-O3 -179°; N1-C2-C4-O5 -9°; N7-C8-S9-C10 -115°; C8-S9-C10-C11 -140°; S9-C10-C11-O12 -116°; hydrogen bond O13-H···O3 1.82 Å, 1.46
5: H19-N1-C2-O3 -178°; N1-C2-C4-O5 4°; N7-C8-S9-C10 -8°; C8-S9-C10-C11 -70°; S9-C10-C11-O12 6°, 1.85